Isomers, calculated (gas phase, 298.15 K)

C13H16O (±0.2 kcal/mol)

isomer: enthalpy above the lowest of these (kcal/mol)
C=CC[C@H]1C[C@H]1c1ccc(OC)cc1: 1.1
C=CC[C@H]1C[C@@H]1c1ccc(OC)cc1: 0.0

C14H20FN (±0.7 kcal/mol)

CN(C)[C@H](CC1CCC1)c1cccc(F)c1: 25.2
C=CN(C)c1cccc(F)c1CC(C)(C)C: 9.4
CN(C)[C@H]1CC[C@@H](F)C[C@@H]1c1ccccc1: 0.0